# Conformers, calculated (isolated molecules, atoms numbered as in the SMILES, hydrogens last, ±0.1 kcal/mol)

## CC(=O)C[C@H](O)C(=O)CO

conformer,shape,ΔE (kcal/mol)
1,C1-C2-C4-C5 167°; C2-C4-C5-O6 64°; C4-C5-O6-H17 -56°; C4-C5-C7-O8 -36°; C5-C7-C9-O10 174°; hydrogen bond O6-H···O3 2.05 Å; hydrogen bond O10-H···O8 2.03 Å,0.00
2,C1-C2-C4-C5 -173°; C2-C4-C5-O6 -63°; C4-C5-O6-H17 64°; C4-C5-C7-O8 -45°; C5-C7-C9-O10 178°; hydrogen bond O6-H···O3 2.08 Å; hydrogen bond O10-H···O8 2.03 Å,0.42
3,C1-C2-C4-C5 -100°; C2-C4-C5-O6 77°; C4-C5-O6-H17 -134°; C4-C5-C7-O8 125°; C5-C7-C9-O10 29°; hydrogen bond O6-H···O8 1.93 Å; hydrogen bond O10-H···O3 1.96 Å,1.57

## C=CC=C=CC(F)(F)F

conformer,shape,ΔE (kcal/mol)
1,C1-C2-C3-C4 -179°; C4-C5-C6-F7 121°,0.00
2,C1-C2-C3-C4 20°; C4-C5-C6-F7 121°,2.23

## CC(C)[SiH2]OCCc1ccccc1

conformer,shape,ΔE (kcal/mol)
1,C1-C2-Si4-O5 54°; C2-Si4-O5-C6 108°; Si4-O5-C6-C7 -110°; O5-C6-C7-C8 62°; C6-C7-C8-C9 -118°,0.00
2,C1-C2-Si4-O5 -177°; C2-Si4-O5-C6 -64°; Si4-O5-C6-C7 154°; O5-C6-C7-C8 -65°; C6-C7-C8-C9 93°,0.45
3,C1-C2-Si4-O5 63°; C2-Si4-O5-C6 -167°; Si4-O5-C6-C7 160°; O5-C6-C7-C8 -64°; C6-C7-C8-C9 -90°,1.01
4,C1-C2-Si4-O5 56°; C2-Si4-O5-C6 178°; Si4-O5-C6-C7 179°; O5-C6-C7-C8 179°; C6-C7-C8-C9 89°,1.42
5,C1-C2-Si4-O5 59°; C2-Si4-O5-C6 -176°; Si4-O5-C6-C7 101°; O5-C6-C7-C8 -180°; C6-C7-C8-C9 -88°,1.75

## C=CC[P@H]Cc1ccc(C)cc1

conformer,shape,ΔE (kcal/mol)
1,C1-C2-C3-P4 -118°; C2-C3-P4-C5 55°; C3-P4-C5-C6 75°; P4-C5-C6-C7 -111°,0.00
2,C1-C2-C3-P4 123°; C2-C3-P4-C5 -78°; C3-P4-C5-C6 -51°; P4-C5-C6-C7 105°,0.04
3,C1-C2-C3-P4 -107°; C2-C3-P4-C5 57°; C3-P4-C5-C6 -166°; P4-C5-C6-C7 -80°,0.70
4,C1-C2-C3-P4 -111°; C2-C3-P4-C5 172°; C3-P4-C5-C6 -49°; P4-C5-C6-C7 100°,0.79
5,C1-C2-C3-P4 112°; C2-C3-P4-C5 -78°; C3-P4-C5-C6 -170°; P4-C5-C6-C7 -86°,1.30

## OB(O)c1cccc(CF)c1

conformer,shape,ΔE (kcal/mol)
1,H12-O1-B2-O3 -179°; O1-B2-O3-H13 1°; O1-B2-C4-C5 3°; C7-C8-C9-F10 -78°,0.00
2,H12-O1-B2-O3 0°; O1-B2-O3-H13 179°; O1-B2-C4-C5 -2°; C7-C8-C9-F10 -90°,0.03
3,H12-O1-B2-O3 0°; O1-B2-O3-H13 0°; O1-B2-C4-C5 0°; C7-C8-C9-F10 -87°,1.83

## C#CC(=C)CO/C=C\Cc1ccccc1

conformer,shape,ΔE (kcal/mol)
1,C2-C3-C5-O6 180°; C3-C5-O6-C7 -79°; C5-O6-C7-C8 176°; C7-C8-C9-C10 -94°; C8-C9-C10-C11 -91°,0.00
2,C2-C3-C5-O6 -177°; C3-C5-O6-C7 80°; C5-O6-C7-C8 -167°; C7-C8-C9-C10 -100°; C8-C9-C10-C11 -111°,0.36
3,C2-C3-C5-O6 -58°; C3-C5-O6-C7 -70°; C5-O6-C7-C8 155°; C7-C8-C9-C10 -122°; C8-C9-C10-C11 62°,0.57
4,C2-C3-C5-O6 -57°; C3-C5-O6-C7 -70°; C5-O6-C7-C8 153°; C7-C8-C9-C10 101°; C8-C9-C10-C11 114°,1.26
5,C2-C3-C5-O6 -58°; C3-C5-O6-C7 -70°; C5-O6-C7-C8 156°; C7-C8-C9-C10 100°; C8-C9-C10-C11 -63°,1.29